Enthalpies of isomers, calculated (isolated molecules, 298.15 K)

C12H12O2S (±1 kJ/mol):

isomer                      enthalpy above the lowest of these (kJ/mol)
C=C/C=C(\Oc1ccccc1)C(=O)SC  0
C=C/C=C(/Oc1ccccc1)C(=O)SC  9

C17H25NO (±3 kJ/mol):

isomer                                   enthalpy above the lowest of these (kJ/mol)
CNc1cccc(CCC[C@@H]2CCC[C@H]2C(C)=O)c1    0
CN(C)[C@@H]1C[C@@H](CCc2cccc3c2CCCC3)O1  95

C10H18 (±0.8 kJ/mol):

isomer                         enthalpy above the lowest of these (kJ/mol)
C[C@@H]1CCCC[C@@H]2C[C@@H]2C1  0
C[C@@H]1CCCC[C@H]2C[C@H]2C1    1
C[C@@H]1CCCC[C@H]2C[C@@H]2C1   11
C[C@@H]1CCCC[C@@H]2C[C@H]2C1   17

C9H9NO4S2 (±3 kJ/mol):

isomer                                  enthalpy above the lowest of these (kJ/mol)
O=C(O)CSSCc1ccc([N+](=O)[O-])cc1        0
CS(=O)(=O)CC(=S)c1ccc([N+](=O)[O-])cc1  144

C4H10N2O2 (±0.8 kJ/mol):

isomer                   enthalpy above the lowest of these (kJ/mol)
NC[C@@](N)(O)[C@H]1CO1   0
NC[C@@](N)(O)[C@@H]1CO1  4

C7H9BrO (±0.8 kJ/mol):

isomer                   enthalpy above the lowest of these (kJ/mol)
O=C[C@@H](Br)/C=C\C1CC1  0
O=C[C@@H](Br)/C=C/C1CC1  1

C6H11NO4S (±0.9 kJ/mol):

isomer                    enthalpy above the lowest of these (kJ/mol)
CC/C=N/OC(=O)CS(C)(=O)=O  0
CC/C=N\OC(=O)CS(C)(=O)=O  2

C12H21F3N2OSSi (±1.3 kJ/mol):

isomer                                                        enthalpy above the lowest of these (kJ/mol)
CC(=O)[C@@]1(C(F)(F)F)N[C@]2([Si](C)(C)C)NSC[C@@H]2[C@@H]1C   0
CC(=O)[C@@]1(C(F)(F)F)N[C@@]2([Si](C)(C)C)NSC[C@H]2[C@H]1C    8
CC(=O)[C@@]1(C(F)(F)F)N[C@@]2([Si](C)(C)C)NSC[C@@H]2[C@H]1C   62
CC(=O)[C@@]1(C(F)(F)F)N[C@@]2([Si](C)(C)C)NSC[C@@H]2[C@@H]1C  74